**Geometry and vibrations, computed (gas phase, Å, at the energy minimum)**

**C#CCC(Cc1ccccc1)(OC)OC, C13H16O2**

Harmonic vibrations (cm^-1): 23, 58, 79, 86, 115, 120, 144, 180, 200, 227, 257, 277, 311, 339, 374, 378, 393, 411, 436, 477, 587, 616, 629, 640, 644, 654, 709, 750, 804, 834, 854, 857, 915, 932, 968, 987, 1004, 1020, 1029, 1051, 1058, 1104, 1113, 1151, 1164, 1173, 1184, 1188, 1203, 1224, 1227, 1234, 1264, 1304, 1328, 1349, 1363, 1370, 1467, 1473, 1478, 1484, 1490, 1506, 1510, 1522, 1530, 1536, 1632, 1655, 2178, 3026, 3030, 3070, 3073, 3096, 3099, 3117, 3120, 3143, 3145, 3176, 3182, 3192, 3200, 3208, 3463
Zero-point energy: 683 kJ/mol
Entropy at 298.15 K (vibrations below 60 cm^-1 counted as 60): 512.9 J/(mol K)
Rotational constants (GHz): 0.962, 0.460, 0.344

31
C#CCC(Cc1ccccc1)(OC)OC C13H16O2
C 3.503 0.790 0.096
C 2.339 1.011 0.314
C 0.930 1.268 0.590
C 0.188 0.036 1.119
C 0.162 -1.108 0.101
C -0.325 -0.714 -1.266
C 0.589 -0.536 -2.306
C 0.164 -0.154 -3.574
C -1.187 0.057 -3.821
C -2.108 -0.119 -2.793
C -1.679 -0.501 -1.527
O 0.796 -0.526 2.252
C 1.042 0.372 3.321
O -1.095 0.543 1.423
C -1.974 -0.362 2.067
H 4.530 0.602 -0.097
H 0.831 2.071 1.320
H 0.424 1.597 -0.317
H 1.181 -1.485 0.036
H -0.446 -1.910 0.519
H 1.643 -0.692 -2.113
H 0.888 -0.019 -4.365
H -1.521 0.354 -4.804
H -3.161 0.040 -2.978
H -2.405 -0.629 -0.736
H 1.296 -0.241 4.181
H 1.882 1.032 3.097
H 0.159 0.970 3.550
H -2.837 0.224 2.368
H -1.510 -0.811 2.945
H -2.304 -1.159 1.399

**C#CCC(Cc1cccs1)(OC)OC, C11H14O2S**

Harmonic vibrations (cm^-1): 27, 60, 80, 90, 101, 115, 141, 176, 208, 217, 247, 255, 308, 338, 351, 374, 386, 467, 489, 550, 585, 612, 640, 653, 655, 705, 745, 765, 771, 849, 854, 872, 914, 918, 979, 1033, 1063, 1072, 1096, 1101, 1149, 1171, 1182, 1186, 1193, 1224, 1226, 1255, 1297, 1312, 1356, 1372, 1396, 1466, 1468, 1474, 1477, 1479, 1508, 1512, 1520, 1525, 1575, 2179, 3028, 3028, 3061, 3066, 3098, 3099, 3114, 3121, 3143, 3144, 3214, 3228, 3254, 3464
Zero-point energy: 595 kJ/mol
Entropy at 298.15 K (vibrations below 60 cm^-1 counted as 60): 511.6 J/(mol K)
Rotational constants (GHz): 0.920, 0.472, 0.382

28
C#CCC(Cc1cccs1)(OC)OC C11H14O2S
C -1.532 3.194 -0.373
C -0.693 2.360 -0.601
C 0.311 1.338 -0.875
C 0.633 0.479 0.352
C -0.615 -0.182 0.946
C -1.402 -0.987 -0.041
C -1.087 -2.201 -0.590
C -2.071 -2.673 -1.500
C -3.121 -1.809 -1.626
S -2.911 -0.423 -0.647
O 1.492 -0.588 0.025
C 2.717 -0.224 -0.591
O 1.246 1.362 1.258
C 1.595 0.806 2.515
H -2.269 3.932 -0.175
H 1.230 1.822 -1.206
H -0.037 0.680 -1.672
H -1.232 0.606 1.377
H -0.287 -0.836 1.754
H -0.174 -2.724 -0.350
H -2.004 -3.609 -2.032
H -4.000 -1.914 -2.239
H 3.176 0.626 -0.087
H 2.577 0.011 -1.648
H 3.368 -1.089 -0.508
H 2.096 -0.155 2.398
H 0.720 0.684 3.155
H 2.274 1.514 2.981

**C#CCC(F)(OC)OC, C6H9FO2**

Harmonic vibrations (cm^-1): 69, 92, 115, 134, 180, 207, 235, 290, 337, 356, 404, 435, 521, 581, 651, 660, 682, 790, 898, 972, 1015, 1069, 1103, 1164, 1188, 1190, 1215, 1232, 1297, 1326, 1370, 1471, 1482, 1488, 1504, 1513, 1520, 1521, 2186, 3040, 3060, 3079, 3117, 3128, 3142, 3162, 3169, 3464
Zero-point energy: 376 kJ/mol
Entropy at 298.15 K (vibrations below 60 cm^-1 counted as 60): 412.0 J/(mol K)
Rotational constants (GHz): 2.145, 1.335, 1.126

18
C#CCC(F)(OC)OC C6H9FO2
C 1.334 2.101 1.822
C 1.059 0.957 1.565
C 0.708 -0.426 1.266
C 0.126 -0.598 -0.132
F -0.357 -1.911 -0.180
O -0.911 0.238 -0.455
C -2.006 0.241 0.452
O 1.126 -0.455 -1.038
C 0.721 -0.526 -2.405
H 1.588 3.108 2.039
H -0.015 -0.798 1.991
H 1.587 -1.065 1.320
H -2.782 0.834 -0.020
H -2.374 -0.770 0.623
H -1.726 0.707 1.397
H 1.641 -0.553 -2.977
H 0.146 -1.432 -2.588
H 0.135 0.347 -2.679